Electron affinities of radicals (calculated, gas phase, 298.15 K, ±2 kJ/mol)

radical: anion, electron affinity (kJ/mol)
CC(C)(C)[CH]C(=O)OCC=O: CC(C)(C)[CH-]C(=O)OCC=O, 207
CC(C)(C)CC(=O)O[CH]C=O: CC(C)(C)CC(=O)O[CH-]C=O, 195